Conformers, computed (isolated molecules, atoms numbered as in the SMILES, hydrogens last, machine-learned potential, ±0.4 kJ/mol)

CC(=O)Nc1cocc1[Si@](C)(CF)[C@@H](C(F)F)[Si](C)(C)C:

| conformer | shape | energy above the lowest (kJ/mol) |
| --- | --- | --- |
| 1 | C1-C2-N4-C5 -178°; C2-N4-C5-C6 5°; C8-C9-Si10-C11 -121°; C9-Si10-C12-F13 66°; C9-Si10-C14-C15 144° | 0.00 |
| 2 | C1-C2-N4-C5 -180°; C2-N4-C5-C6 3°; C8-C9-Si10-C11 -106°; C9-Si10-C12-F13 70°; C9-Si10-C14-C15 66° | 0.57 |
| 3 | C1-C2-N4-C5 176°; C2-N4-C5-C6 -12°; C8-C9-Si10-C11 -27°; C9-Si10-C12-F13 19°; C9-Si10-C14-C15 -175° | 2.25 |
| 4 | C1-C2-N4-C5 -176°; C2-N4-C5-C6 -3°; C8-C9-Si10-C11 -44°; C9-Si10-C12-F13 -58°; C9-Si10-C14-C15 -51° | 4.93 |
| 5 | C1-C2-N4-C5 -177°; C2-N4-C5-C6 3°; C8-C9-Si10-C11 -19°; C9-Si10-C12-F13 62°; C9-Si10-C14-C15 79° | 9.71 |

CC(=O)Nc1csc([C@H](N)C(C)=O)n1:

| conformer | shape | energy above the lowest (kJ/mol) |
| --- | --- | --- |
| 1 | C1-C2-N4-C5 178°; C2-N4-C5-C6 2°; S7-C8-C9-N10 27°; C8-C9-N10-H21 -151°; C8-C9-C11-C12 -41° | 0.00 |
| 2 | C1-C2-N4-C5 179°; C2-N4-C5-C6 1°; S7-C8-C9-N10 27°; C8-C9-N10-H21 37°; C8-C9-C11-C12 -79° | 4.22 |
| 3 | C1-C2-N4-C5 -177°; C2-N4-C5-C6 -2°; S7-C8-C9-N10 -118°; C8-C9-N10-H21 -46°; C8-C9-C11-C12 -48° | 6.81 |
| 4 | C1-C2-N4-C5 -179°; C2-N4-C5-C6 -1°; S7-C8-C9-N10 -153°; C8-C9-N10-H21 80°; C8-C9-C11-C12 90° | 10.49 |
| 5 | C1-C2-N4-C5 -179°; C2-N4-C5-C6 1°; S7-C8-C9-N10 46°; C8-C9-N10-H21 -69°; C8-C9-C11-C12 -51° | 11.07 |

CC(=O)Nc1csc(CC(=O)[C@H]2CNc3cnncc3C2)c1:

| conformer | shape | energy above the lowest (kJ/mol) |
| --- | --- | --- |
| 1 | C1-C2-N4-C5 -166°; C2-N4-C5-C6 -16°; S7-C8-C9-C10 132°; C8-C9-C10-O11 94°; C9-C10-C12-C13 29° | 0.00 |
| 2 | C1-C2-N4-C5 171°; C2-N4-C5-C6 -2°; S7-C8-C9-C10 -56°; C8-C9-C10-O11 112°; C9-C10-C12-C13 -77° | 14.66 |
| 3 | C1-C2-N4-C5 -176°; C2-N4-C5-C6 -2°; S7-C8-C9-C10 77°; C8-C9-C10-O11 -125°; C9-C10-C12-C13 142° | 20.54 |
| 4 | C1-C2-N4-C5 -177°; C2-N4-C5-C6 1°; S7-C8-C9-C10 77°; C8-C9-C10-O11 -126°; C9-C10-C12-C13 142° | 20.60 |
| 5 | C1-C2-N4-C5 179°; C2-N4-C5-C6 0°; S7-C8-C9-C10 -102°; C8-C9-C10-O11 -116°; C9-C10-C12-C13 141° | 20.99 |

CC(=O)Nc1cscc1C(=O)O[C@H]1CCC[C@H](F)[C@H]1C:

| conformer | shape | energy above the lowest (kJ/mol) |
| --- | --- | --- |
| 1 | C1-C2-N4-C5 177°; C2-N4-C5-C6 1°; C8-C9-C10-O11 179°; C9-C10-O12-C13 -179°; C10-O12-C13-C14 83°; O12 on C13 axial; F18 on C17 equatorial; C20 on C19 equatorial; hydrogen bond N4-H···O11 1.97 Å | 0.00 |
| 2 | C1-C2-N4-C5 -178°; C2-N4-C5-C6 -1°; C8-C9-C10-O11 179°; C9-C10-O12-C13 178°; C10-O12-C13-C14 131°; O12 on C13 axial; F18 on C17 equatorial; C20 on C19 equatorial; hydrogen bond N4-H···O11 1.96 Å | 2.46 |
| 3 | C1-C2-N4-C5 178°; C2-N4-C5-C6 1°; C8-C9-C10-O11 -179°; C9-C10-O12-C13 -179°; C10-O12-C13-C14 82°; O12 on C13 equatorial; F18 on C17 axial; C20 on C19 axial; hydrogen bond N4-H···O11 1.96 Å | 5.42 |
| 4 | C1-C2-N4-C5 178°; C2-N4-C5-C6 0°; C8-C9-C10-O11 180°; C9-C10-O12-C13 179°; C10-O12-C13-C14 158°; O12 on C13 equatorial; F18 on C17 axial; C20 on C19 axial; hydrogen bond N4-H···O11 1.96 Å | 5.55 |
| 5 | C1-C2-N4-C5 -178°; C2-N4-C5-C6 -1°; C8-C9-C10-O11 178°; C9-C10-O12-C13 178°; C10-O12-C13-C14 155°; O12 on C13 equatorial; F18 on C17 axial; C20 on C19 axial; hydrogen bond N4-H···O11 1.96 Å | 5.60 |

CC(=O)Nc1cscc1C(=O)O[C@H]1CCC[C@H](F)[C@@H]1C:

| conformer | shape | energy above the lowest (kJ/mol) |
| --- | --- | --- |
| 1 | C1-C2-N4-C5 177°; C2-N4-C5-C6 2°; C8-C9-C10-O11 -180°; C9-C10-O12-C13 -179°; C10-O12-C13-C14 83°; O12 on C13 equatorial; F18 on C17 axial; C20 on C19 equatorial; hydrogen bond N4-H···O11 1.96 Å | 0.00 |
| 2 | C1-C2-N4-C5 177°; C2-N4-C5-C6 1°; C8-C9-C10-O11 -180°; C9-C10-O12-C13 -179°; C10-O12-C13-C14 82°; O12 on C13 axial; F18 on C17 equatorial; C20 on C19 axial; hydrogen bond N4-H···O11 1.96 Å | 6.30 |
| 3 | C1-C2-N4-C5 -177°; C2-N4-C5-C6 -2°; C8-C9-C10-O11 3°; C9-C10-O12-C13 -180°; C10-O12-C13-C14 133°; O12 on C13 equatorial; F18 on C17 axial; C20 on C19 equatorial | 14.93 |
| 4 | C1-C2-N4-C5 178°; C2-N4-C5-C6 0°; C8-C9-C10-O11 4°; C9-C10-O12-C13 -180°; C10-O12-C13-C14 -66°; O12 on C13 equatorial; F18 on C17 axial; C20 on C19 equatorial | 19.42 |
| 5 | C1-C2-N4-C5 -177°; C2-N4-C5-C6 -1°; C8-C9-C10-O11 -180°; C9-C10-O12-C13 -179°; C10-O12-C13-C14 125°; hydrogen bond N4-H···O11 1.96 Å | 24.19 |

CC(=O)Nc1cscc1C(=O)O[C@H]1CCC[C@@H](F)[C@H]1C:

| conformer | shape | energy above the lowest (kJ/mol) |
| --- | --- | --- |
| 1 | C1-C2-N4-C5 -179°; C2-N4-C5-C6 -1°; C8-C9-C10-O11 2°; C9-C10-O12-C13 180°; C10-O12-C13-C14 84°; O12 on C13 axial; F18 on C17 axial; C20 on C19 equatorial | 0.00 |
| 2 | C1-C2-N4-C5 178°; C2-N4-C5-C6 1°; C8-C9-C10-O11 179°; C9-C10-O12-C13 179°; C10-O12-C13-C14 156°; O12 on C13 equatorial; F18 on C17 equatorial; C20 on C19 axial; hydrogen bond N4-H···O11 1.96 Å | 2.23 |
| 3 | C1-C2-N4-C5 179°; C2-N4-C5-C6 -1°; C8-C9-C10-O11 7°; C9-C10-O12-C13 -178°; C10-O12-C13-C14 87°; O12 on C13 equatorial; F18 on C17 equatorial; C20 on C19 axial | 14.05 |
| 4 | C1-C2-N4-C5 180°; C2-N4-C5-C6 -1°; C8-C9-C10-O11 -177°; C9-C10-O12-C13 -178°; C10-O12-C13-C14 82°; hydrogen bond N4-H···O11 1.96 Å | 21.19 |
| 5 | C1-C2-N4-C5 177°; C2-N4-C5-C6 2°; C8-C9-C10-O11 177°; C9-C10-O12-C13 179°; C10-O12-C13-C14 162°; hydrogen bond N4-H···O11 1.96 Å | 21.26 |